Geometry (calculated, isolated molecules, Å, at the energy minimum)

CC(=O)N[C@@H]1CCCCCS[C@@]1(C)C#Cc1c[nH]c(C(F)F)n1, C16H21F2N3OS:

Rotational constants (GHz): 0.439, 0.112, 0.103

44
CC(=O)N[C@@H]1CCCCCS[C@@]1(C)C#Cc1c[nH]c(C(F)F)n1 C16H21F2N3OS
H -0.1299 1.8180 -4.7246
H 3.1559 -1.7651 -0.1444
H -3.5421 -2.3540 0.6082
C 0.1242 1.3786 -3.7589
H 1.6974 -2.7299 -0.3189
C 1.0367 2.3814 -3.0519
C -0.3181 1.2233 6.3471
C 1.4406 2.0881 -1.6107
H -0.4254 0.1845 -1.4650
H 0.6791 0.9554 6.6833
H -2.2024 0.7570 2.1739
H 1.9479 2.4991 -3.6441
C -0.4836 0.9497 4.8992
H -2.1190 -2.4376 1.6479
N -0.7506 -1.7244 -0.9105
H -2.2184 -3.4755 0.2177
O -2.2246 -0.2180 -0.0674
H 2.5711 -2.1649 -1.7641
H 1.9923 2.9391 -1.2130
C 2.2645 -1.9062 -0.7522
H -0.7831 -1.3735 -3.3517
C -2.4652 -2.4933 0.6159
C 1.4303 -0.6238 -0.7497
C 0.5845 0.0627 1.6831
H -2.5455 1.3428 4.6567
C 0.1118 -0.7560 -1.5657
C 1.0388 -0.2605 0.6110
F -0.5430 2.5376 6.6185
H -0.4690 -2.6883 -0.8973
S 2.5500 0.6651 -1.4152
N -1.6692 1.0739 4.2467
C 0.2319 -1.1073 -3.0487
H 0.8346 -2.0104 -3.1760
C -1.8193 -1.3669 -0.1505
N 0.4871 0.5753 4.1043
F -1.2419 0.5288 7.0682
H -0.8227 1.2923 -3.2184
C -0.1033 0.4518 2.8622
H 1.8166 0.0538 -3.9667
H 0.5811 1.9433 -0.9541
C -1.4431 0.7559 2.9365
H 0.4712 -0.3434 -5.0073
H 0.5401 3.3558 -3.0538
C 0.7317 -0.0142 -3.9999

CC(=O)N[C@@H]1CCCCCS[C@]1(C)C#Cc1c[nH]c(C(F)F)n1, C16H21F2N3OS:

Rotational constants (GHz): 0.383, 0.106, 0.095

44
CC(=O)N[C@@H]1CCCCCS[C@]1(C)C#Cc1c[nH]c(C(F)F)n1 C16H21F2N3OS
H 1.7366 -1.2752 1.1823
H 0.0384 -3.9445 1.8395
H 1.5627 3.0911 1.6461
C -2.6051 1.7671 -1.0998
H -1.6815 -1.3702 2.4609
C 2.1463 -3.4575 -0.9319
C -1.2229 -0.1120 0.1110
H -4.9728 3.2177 -2.6102
H 3.4481 -1.8200 -0.4467
H 3.1520 2.7628 2.3668
H 1.7062 2.6420 3.3582
N -4.1298 2.9227 -2.1505
O 2.5453 0.1618 2.7697
C -0.6380 -1.1259 2.2777
H -0.4147 -0.1572 2.7217
C 2.1035 2.4736 2.3599
C -3.0370 3.6925 -1.9139
N 1.3240 0.6775 0.9311
H 2.2249 -3.1695 1.2142
C 0.2412 -3.9084 0.7696
C -3.8681 1.6842 -1.6333
S -0.8254 -2.6781 -0.0158
H 0.7166 -1.0843 -1.5937
C 1.1192 -0.6932 0.5036
H 2.0337 0.0310 -1.2862
C -0.3612 -1.0920 0.7742
C -1.8654 0.7465 -0.4464
C 1.7474 -3.8404 0.5004
H 2.9716 -4.1001 -1.2423
H 0.8555 1.4077 0.4214
H -4.5698 0.8727 -1.6788
C 2.0179 0.9985 2.0542
H -0.1592 -4.8306 0.3433
H 1.3176 -3.6678 -1.6118
H -2.0298 5.5713 -1.9561
C 2.6123 -2.0123 -1.1267
H -0.0032 -1.8681 2.7592
H 2.1389 -4.8335 0.7314
F -2.9245 5.1929 -3.7042
C 1.5772 -0.9006 -0.9495
H 3.0167 -1.9288 -2.1379
F -4.0197 5.8098 -1.9303
N -2.0946 3.0388 -1.2835
C -2.9311 5.1081 -2.3470